# Proton affinities, calculated (gas phase, 298.15 K, from a machine-learned potential, ±1.9 kJ/mol)

## CSCOC(=O)CCl

| ion formed | atom | proton affinity (kJ/mol) |
| --- | --- | --- |
| CSCOC(=[OH+])CCl | O | 827.2 |
| C[SH+]COC(=O)CCl | S | 815.2 |

## O=C1CC(S)CCN1

| ion formed | atom | proton affinity (kJ/mol) |
| --- | --- | --- |
| [OH+]=C1CC(S)CCN1 | O | 902.7 |
| O=C1CC([SH2+])CCN1 | S | 778.2 |

## O=[N+]([O-])c1coc(S)n1

| ion formed | atom | proton affinity (kJ/mol) |
| --- | --- | --- |
| O=[N+]([O-])c1coc(S)[nH+]1 | N | 829.6 |
| O=[N+]([O-])c1coc([SH2+])n1 | S | 670.8 |

## 2-hydroperoxypyridine, OOc1ccccn1

| ion formed | atom | proton affinity (kJ/mol) |
| --- | --- | --- |
| O[OH+]c1ccccn1 | O | 724.3 |

## COC(=O)c1cocn1

| ion formed | atom | proton affinity (kJ/mol) |
| --- | --- | --- |
| COC(=O)c1coc[nH+]1 | N | 879.9 |
| COC(=[OH+])c1cocn1 | O | 854.9 |
| C[OH+]C(=O)c1cocn1 | O | 776.7 |